Effects of one substituent (computed, gas phase, 298.15 K, ±3 kJ/mol):

**Bond dissociation enthalpy**

substituent: molecule | product | bond dissociation enthalpy (kJ/mol)
ethyl: CCC(c1ccccc1)c1ccc(C)cc1 | CCC(c1c[c]ccc1)c1ccc(C)cc1 + [H] | 470.1
H: Cc1ccc(Cc2ccccc2)cc1 | Cc1ccc(Cc2c[c]ccc2)cc1 + [H] | 470.1
formyl: Cc1ccc(C(C=O)c2ccccc2)cc1 | Cc1ccc(C(C=O)c2c[c]ccc2)cc1 + [H] | 470.6
acetyl: CC(=O)C(c1ccccc1)c1ccc(C)cc1 | CC(=O)C(c1c[c]ccc1)c1ccc(C)cc1 + [H] | 470.7
carbamoyl: Cc1ccc(C(C(N)=O)c2ccccc2)cc1 | Cc1ccc(C(C(N)=O)c2c[c]ccc2)cc1 + [H] | 471.1

dimethylamino: C=CC(NC(=O)c1ccccc1)N(C)C | C=CC(N[C]=O)N(C)C + [c]1ccccc1 | 421.6
tert-butyl: C=CC(NC(=O)c1ccccc1)C(C)(C)C | C=CC(N[C]=O)C(C)(C)C + [c]1ccccc1 | 423.5
cyano: C=CC(C#N)NC(=O)c1ccccc1 | C=CC(C#N)N[C]=O + [c]1ccccc1 | 428.5
trifluoromethyl: C=CC(NC(=O)c1ccccc1)C(F)(F)F | C=CC(N[C]=O)C(F)(F)F + [c]1ccccc1 | 428.6
methylsulfonyl: C=CC(NC(=O)c1ccccc1)S(C)(=O)=O | C=CC(N[C]=O)S(C)(=O)=O + [c]1ccccc1 | 432.3

**Loss of carbon dioxide**

substituent: molecule | product | reaction enthalpy (kJ/mol)
phenoxy: O=C(O)C(COc1ccccc1)C(F)F | FC(F)CCOc1ccccc1 + O=C=O | -39.9
methoxycarbonyl: COC(=O)CC(C(=O)O)C(F)F | COC(=O)CCC(F)F + O=C=O | -35.5
4-nitrophenyl: O=C(O)C(Cc1ccc([N+](=O)[O-])cc1)C(F)F | O=[N+]([O-])c1ccc(CCC(F)F)cc1 + O=C=O | -35.1
trimethylsilyl: C[Si](C)(C)CC(C(=O)O)C(F)F | C[Si](C)(C)CCC(F)F + O=C=O | -33.7
acetamido: CC(=O)NCC(C(=O)O)C(F)F | CC(=O)NCCC(F)F + O=C=O | -29.5